# Reaction energies (computed, gas phase, 298.15 K, ±0.8 kcal/mol)

{"reaction": "CC(C)(C)CCc1cccc(Cl)c1 + chlorine (ClCl) → CC(C)(C)CCc1cc(Cl)ccc1Cl + hydrogen chloride (Cl)", "type": "chlorination of the aromatic ring", "delta_h_kcal_per_mol": -29.6}
{"reaction": "CC(C)(C)CCc1cccc(Cl)c1 + methane (C) → neopentane (CC(C)(C)C) + CCc1cccc(Cl)c1", "type": "exchange of groups with methane", "delta_h_kcal_per_mol": 1.9}
{"reaction": "CC(C)(C)CCc1cccc(S(C)(=O)=O)c1 + chlorine (ClCl) → CC(C)(C)CCc1cc(S(C)(=O)=O)ccc1Cl + hydrogen chloride (Cl)", "type": "chlorination of the aromatic ring", "delta_h_kcal_per_mol": -29.6}
{"reaction": "CC(C)(C)CCc1cccc(S(C)(=O)=O)c1 + methane (C) → CCC(C)(C)C + Cc1cccc(S(C)(=O)=O)c1", "type": "exchange of groups with methane", "delta_h_kcal_per_mol": 3.4}
{"reaction": "CC(C)(C)c1cccc(CCBr)c1 + nitric acid (O[N+](=O)[O-]) → CC(C)(C)c1cc(CCBr)ccc1[N+](=O)[O-] + water (O)", "type": "nitration of the aromatic ring with nitric acid", "delta_h_kcal_per_mol": -23.7}
{"reaction": "CC(C)(C)c1cccc(CCBr)c1 + chlorine (ClCl) → CC(C)(C)c1ccc(Cl)c(CCBr)c1 + hydrogen chloride (Cl)", "type": "chlorination of the aromatic ring", "delta_h_kcal_per_mol": -30.2}